Proton affinities (calculated, isolated molecules, 298.15 K, machine-learned potential, ±0.5 kcal/mol)

**C#Cc1cncnc1**

ion formed: atom | proton affinity (kcal/mol)
- C#Cc1cnc[nH+]c1: N | 210.6

**C#Cc1ncc(Br)cn1**

- C#Cc1ncc(Br)c[nH+]1: N | 209.7

**C#Cc1ncc(C(=O)O)cn1**

- C#Cc1ncc(C(=O)O)c[nH+]1: N | 210.4
- C#Cc1ncc(C(O)=[OH+])cn1: O | 186.1

**C#Cc1ncc(C(C)(C)C)cn1**

- C#Cc1ncc(C(C)(C)C)c[nH+]1: N | 220.4

**C#Cc1ncc(C(C)=O)cn1**

- C#Cc1ncc(C(C)=O)c[nH+]1: N | 212.4
- C#Cc1ncc(C(C)=[OH+])cn1: O | 195.1

**C#Cc1ncc(C(C)C)cn1**

- C#Cc1ncc(C(C)C)c[nH+]1: N | 219.0